## Calculated conformers of C1CC[C@H]2OCC[C@H]3CCN[C@H](CO[C@@]45CCCN[C@@H]4C5)[C@@H]3[C@@H]2C1 (isolated molecules, atoms numbered as in the SMILES, hydrogens last, ±0.1 kcal/mol)

conformer: shape | energy above the lowest (kcal/mol)
1: N11-C12-C13-O14 178°; C12-C13-O14-C15 -179°; C13-O14-C15-C16 -69° | 0.00
2: N11-C12-C13-O14 73°; C12-C13-O14-C15 -131°; C13-O14-C15-C16 -73° | 0.71
3: N11-C12-C13-O14 -56°; C12-C13-O14-C15 178°; C13-O14-C15-C16 -69° | 1.06
4: N11-C12-C13-O14 154°; C12-C13-O14-C15 180°; C13-O14-C15-C16 72° | 1.36
5: N11-C12-C13-O14 146°; C12-C13-O14-C15 -175°; C13-O14-C15-C16 -75° | 1.79